Calculated reaction enthalpies from bond strengths (gas phase, 298.15 K, bond dissociation enthalpies in kJ/mol, ±2 kJ/mol)

O=C(O)CC1CCN1 + ClCl -> O=C(O)C(Cl)C1CCN1 + Cl: ΔH -107.7 kJ/mol
  broken: C-H in O=C(O)CC1CCN1 398.4, Cl-Cl in ClCl 242.0
  formed: C-Cl in O=C(O)C(Cl)C1CCN1 317.0, H-Cl in Cl 431.1